**Geometry and vibrations of Cc1nc(CO)c(Cl)o1, C5H6ClNO2 (calculated, gas phase, Å, at the energy minimum)**

15
Cc1nc(CO)c(Cl)o1
C -0.6696 -1.8691 -1.8469
C -0.2610 -1.0210 -0.7057
N -0.4400 0.2456 -0.5334
C 0.1356 0.5320 0.7054
C 0.1476 1.9206 1.2353
O 0.7419 2.8176 0.3148
C 0.6359 -0.6170 1.2006
Cl 1.4616 -1.0022 2.6228
O 0.3900 -1.6313 0.3214
H -1.3915 -2.6184 -1.5272
H 0.1921 -2.3850 -2.2657
H -1.1187 -1.2379 -2.6062
H -0.8747 2.2304 1.4694
H 0.7351 1.9645 2.1493
H 0.3159 2.6713 -0.5340

Harmonic vibrations (cm^-1): 54, 103, 130, 180, 196, 235, 291, 354, 416, 476, 526, 623, 668, 708, 808, 969, 975, 1042, 1068, 1071, 1113, 1178, 1229, 1301, 1351, 1369, 1422, 1435, 1487, 1493, 1512, 1638, 1670, 3024, 3061, 3119, 3130, 3172, 3819
Zero-point energy: 3.001 eV
Entropy at 298.15 K (vibrations below 60 cm^-1 counted as 60): 396.1 J/(mol K)
Rotational constants (GHz): 1.494, 1.314, 0.724